Computed conformers of COC(=O)[C@H]1CC(=O)N(C#N)C1 (isolated molecules, atoms numbered as in the SMILES, hydrogens last, ±0.4 kJ/mol)

| conformer | shape | energy above the lowest (kJ/mol) |
| --- | --- | --- |
| 1 | C1-O2-C3-O4 1°; O2-C3-C5-C6 76° | 0.00 |
| 2 | C1-O2-C3-O4 1°; O2-C3-C5-C6 -179° | 0.16 |
| 3 | C1-O2-C3-O4 0°; O2-C3-C5-C6 62° | 0.90 |
| 4 | C1-O2-C3-O4 0°; O2-C3-C5-C6 -172° | 1.33 |
| 5 | C1-O2-C3-O4 -1°; O2-C3-C5-C6 179° | 1.37 |